Tautomeric equilibria, computed (gas phase, 298.15 K, ±0.02 eV):

tautomer A: tautomer B | ΔH (A to B) (eV) | ΔG (A to B) (eV)
C=C(CC(=O)O)C1CC1: C=C(C=C(O)O)C1CC1 | 0.863 | 0.891
C=CCC(=CO)C1CC1: C=CCC(C=O)C1CC1 | -0.248 | -0.265
C=CCC=C(NC(C)=O)C1CC1: C=CCCC(=NC(=C)O)C1CC1 | 0.789 | 0.816
C=CCC=C(NC(C)=O)C1CC1: C=CCC=C(N=C(C)O)C1CC1 | 0.431 | 0.445
C=CCC=C(NC(C)=O)C1CC1: C=CCCC(=NC(C)=O)C1CC1 | 0.053 | 0.045
C=CCC=C(NC(C)=O)C1CC1: C=CCC=C(NC(=C)O)C1CC1 | 1.099 | 1.108